Isomers of C7H9FO2 (computed, gas phase, 298.15 K, from a machine-learned potential, ±0.2 kcal/mol)

isomer: relative enthalpy (kcal/mol)
- CC(=O)/C=C\[C@@H](C=O)CF: 0.0
- CC(=O)/C=C/[C@@H](C=O)CF: 0.4